Electron affinities of radicals, calculated (isolated molecules, 298.15 K, machine-learned potential, ±0.6 kcal/mol)

radical	anion	electron affinity (kcal/mol)
COC1=Cc2cccc(-c3ccccc3)c2[N]1	COc1cc2cccc(-c3ccccc3)c2[n-]1	56.5
[C]#CCF	[C-]#CCF	76.0
[CH2]S(=O)(=O)c1nccn1C	[CH2-]S(=O)(=O)c1nccn1C	57.6
[CH2]C(=O)C(CO)COc1ccccc1	[CH2-]C(=O)C(CO)COc1ccccc1	61.0
CC(=O)[C](CO)COc1ccccc1	CC(=O)[C-](CO)COc1ccccc1	56.2
CC(=O)C(C[O])COc1ccccc1	CC(=O)C(C[O-])COc1ccccc1	60.4
[CH2]C(=O)CCCCN(C)C	[CH2-]C(=O)CCCCN(C)C	45.1
CC(=O)[CH]CCCN(C)C	CC(=O)[CH-]CCCN(C)C	40.3
O=C([CH]CC#COC(F)(F)F)Nc1ccccc1	O=C([CH-]CC#COC(F)(F)F)Nc1ccccc1	48.7
O=C(CCC#COC(F)(F)F)[N]c1ccccc1	O=C(CCC#COC(F)(F)F)[N-]c1ccccc1	67.2
[O]Cc1nccc(C2CC2)n1	[O-]Cc1nccc(C2CC2)n1	46.0
[C]#Cc1cc(C(=O)O)[nH]n1	[C-]#Cc1cc(C(=O)O)[nH]n1	77.2
C#Cc1cc(C([O])=O)[nH]n1	C#Cc1cc(C(=O)[O-])[nH]n1	97.9
C#CC1=N[N]C(C(=O)O)=C1	C#Cc1cc(C(=O)O)[n-]n1	86.2
O=C1[CH]CC(C2CC2)CC1Cc1ccccc1	O=C1[CH-]CC(C2CC2)CC1Cc1ccccc1	44.3
O=C1CCC(C2CC2)C[C]1Cc1ccccc1	O=C1CCC(C2CC2)C[C-]1Cc1ccccc1	41.3